A distorted molecule, calculated positions (Å), displacements from the relaxed shape (Å), forces (eV/Å, ±0.009) and work on the way back, half of force times distance (eV). Atoms in the order of the SMILES, hydrogens last

## CC(=O)/C=C\C=N\N(C)C

C1: at (-4.151, -0.311, -1.046); moved by (-0.018, -0.034, 0.020); force (-0.056, -0.742, 0.147); work (-0.015)
C2: at (-2.641, -0.358, -0.533); moved by (0.021, -0.069, 0.199); force (-1.037, -1.164, -7.209); work (0.688)
O3: at (-1.765, -0.749, -1.438); moved by (0.093, 0.104, 0.017); force (-2.745, 0.998, 3.855); work (0.043)
C4: at (-2.452, 0.262, 0.688); moved by (-0.166, -0.158, 0.180); force (8.372, -0.698, -0.986); work (0.728)
C5: at (-1.002, 0.487, 0.920); moved by (0.031, -0.065, -0.076); force (-7.558, 3.712, 7.668); work (0.529)
C6: at (0.181, 0.083, 0.481); moved by (-0.003, 0.037, 0.067); force (-0.099, -5.496, -6.890); work (0.332)
N7: at (1.287, 0.302, 0.997); moved by (0.006, -0.002, -0.061); force (2.084, 2.287, 3.386); work (0.099)
N8: at (2.408, -0.224, 0.648); moved by (-0.036, -0.040, 0.048); force (2.801, 0.411, -2.780); work (0.125)
C9: at (3.582, 0.674, 1.041); moved by (-0.007, 0.107, -0.030); force (0.992, -1.915, -1.759); work (0.080)
C10: at (2.588, -0.787, -0.832); moved by (0.063, -0.089, -0.081); force (-5.908, 5.488, 1.816); work (0.504)
H11: at (-4.751, -0.810, -0.173); moved by (-0.043, -0.110, 0.069); force (0.477, 1.338, -1.751); work (0.144)
H12: at (-4.282, -0.924, -1.999); moved by (0.025, -0.077, -0.026); force (0.361, 0.615, 1.430); work (0.038)
H13: at (-4.477, 0.768, -1.360); moved by (-0.005, 0.017, -0.157); force (0.531, -1.862, 1.184); work (0.110)
H14: at (-3.160, 0.841, 1.125); moved by (-0.060, -0.028, 0.063); force (-1.851, 1.196, 1.583); work (-0.089)
H15: at (-0.952, 1.098, 2.101); moved by (-0.057, -0.001, 0.180); force (0.344, -1.424, -3.598); work (0.333)
H16: at (0.102, -0.674, -0.457); moved by (-0.030, -0.157, 0.049); force (0.136, 1.820, 1.954); work (0.097)
H17: at (3.434, 0.790, 2.087); moved by (0.019, -0.044, -0.021); force (0.065, 0.962, 0.637); work (0.027)
H18: at (4.497, 0.021, 0.909); moved by (0.016, 0.072, -0.088); force (-0.930, 0.611, 0.247); work (-0.004)
H19: at (3.834, 1.594, 0.381); moved by (0.092, 0.111, -0.110); force (-1.268, -1.260, 1.207); work (0.195)
H20: at (3.537, -1.064, -0.866); moved by (-0.021, -0.096, 0.085); force (4.009, -1.021, -0.753); work (0.025)
H21: at (2.168, 0.209, -1.480); moved by (-0.029, 0.162, 0.005); force (1.621, -2.985, 1.167); work (0.262)
H22: at (1.864, -1.556, -0.890); moved by (-0.042, 0.030, -0.028); force (-0.337, -0.872, -0.556); work (-0.002)

Sum of the work: 4.252 eV. Energy above the relaxed shape: 4.526 eV